Conformers, computed (isolated molecules, atoms numbered as in the SMILES, hydrogens last, ±0.4 kJ/mol)

C/C=C\C=N\CC:

conformer: shape | relative energy (kJ/mol)
- 1: C2-C3-C4-N5 180°; C4-N5-C6-C7 120° | 0.0
- 2: C2-C3-C4-N5 21°; C4-N5-C6-C7 118° | 9.5
- 3: C2-C3-C4-N5 -20°; C4-N5-C6-C7 119° | 9.6

O=C(CCO)OC(=O)CC(F)F:

- 1: O1-C2-C3-C4 7°; C2-C3-C4-O5 -64°; C3-C4-O5-H17 70°; O1-C2-O6-C7 -108°; C2-O6-C7-O8 2°; hydrogen bond O5-H···O1 2.27 Å | 0.0
- 2: O1-C2-C3-C4 0°; C2-C3-C4-O5 64°; C3-C4-O5-H17 -71°; O1-C2-O6-C7 32°; C2-O6-C7-O8 28°; hydrogen bond O5-H···O1 2.28 Å | 0.1
- 3: O1-C2-C3-C4 -6°; C2-C3-C4-O5 64°; C3-C4-O5-H17 -70°; O1-C2-O6-C7 -11°; C2-O6-C7-O8 142°; hydrogen bond O5-H···O1 2.24 Å | 0.2
- 4: O1-C2-C3-C4 -16°; C2-C3-C4-O5 67°; C3-C4-O5-H17 -66°; O1-C2-O6-C7 -153°; C2-O6-C7-O8 15°; hydrogen bond O5-H···O1 2.18 Å | 2.8
- 5: O1-C2-C3-C4 -19°; C2-C3-C4-O5 67°; C3-C4-O5-H17 -65°; O1-C2-O6-C7 -148°; C2-O6-C7-O8 19°; hydrogen bond O5-H···O1 2.18 Å | 9.2

O=C(N[SiH3])NCO:

- 1: O1-C2-N3-Si4 0°; O1-C2-N5-C6 8°; C2-N5-C6-O7 64°; N5-C6-O7-H15 -69° | 0.0
- 2: O1-C2-N3-Si4 159°; O1-C2-N5-C6 5°; C2-N5-C6-O7 64°; N5-C6-O7-H15 -68°; hydrogen bond O7-H···O1 2.26 Å | 6.3
- 3: O1-C2-N3-Si4 0°; O1-C2-N5-C6 159°; C2-N5-C6-O7 75°; N5-C6-O7-H15 55°; hydrogen bond N3-H···O7 2.21 Å | 7.8
- 4: O1-C2-N3-Si4 1°; O1-C2-N5-C6 166°; C2-N5-C6-O7 74°; N5-C6-O7-H15 -177°; hydrogen bond N3-H···O7 2.25 Å | 18.1

CC(=O)OCNC(=O)c1cccc(O)c1:

- 1: C1-C2-O4-C5 -180°; C2-O4-C5-N6 68°; O4-C5-N6-C7 86°; C5-N6-C7-O8 7°; N6-C7-C9-C10 -18° | 0.0
- 2: C1-C2-O4-C5 -179°; C2-O4-C5-N6 68°; O4-C5-N6-C7 87°; C5-N6-C7-O8 6°; N6-C7-C9-C10 160° | 3.3
- 3: C1-C2-O4-C5 -180°; C2-O4-C5-N6 68°; O4-C5-N6-C7 86°; C5-N6-C7-O8 7°; N6-C7-C9-C10 -21° | 3.4
- 4: C1-C2-O4-C5 180°; C2-O4-C5-N6 66°; O4-C5-N6-C7 92°; C5-N6-C7-O8 9°; N6-C7-C9-C10 -156° | 3.7
- 5: C1-C2-O4-C5 180°; C2-O4-C5-N6 -67°; O4-C5-N6-C7 -87°; C5-N6-C7-O8 -7°; N6-C7-C9-C10 -159° | 3.9

C[S@@](=O)COC(=O)CS:

- 1: C1-S2-C4-O5 -63°; S2-C4-O5-C6 -90°; C4-O5-C6-O7 -19°; O5-C6-C8-S9 -59°; C6-C8-S9-H17 -37° | 0.0
- 2: C1-S2-C4-O5 -54°; S2-C4-O5-C6 106°; C4-O5-C6-O7 1°; O5-C6-C8-S9 100°; C6-C8-S9-H17 64° | 3.3
- 3: C1-S2-C4-O5 172°; S2-C4-O5-C6 -86°; C4-O5-C6-O7 1°; O5-C6-C8-S9 70°; C6-C8-S9-H17 -68° | 6.1
- 4: C1-S2-C4-O5 67°; S2-C4-O5-C6 87°; C4-O5-C6-O7 2°; O5-C6-C8-S9 -153°; C6-C8-S9-H17 -43° | 7.8
- 5: C1-S2-C4-O5 171°; S2-C4-O5-C6 -86°; C4-O5-C6-O7 -1°; O5-C6-C8-S9 -155°; C6-C8-S9-H17 -44° | 7.9

CC(=O)O[C@@H](C=O)CN(C)C:

- 1: C1-C2-O4-C5 170°; C2-O4-C5-C6 138°; O4-C5-C6-O7 157°; O4-C5-C8-N9 62°; C5-C8-N9-C10 75° | 0.0
- 2: C1-C2-O4-C5 -173°; C2-O4-C5-C6 72°; O4-C5-C6-O7 6°; O4-C5-C8-N9 178°; C5-C8-N9-C10 161° | 2.3
- 3: C1-C2-O4-C5 172°; C2-O4-C5-C6 169°; O4-C5-C6-O7 169°; O4-C5-C8-N9 -32°; C5-C8-N9-C10 171° | 4.2
- 4: C1-C2-O4-C5 -176°; C2-O4-C5-C6 76°; O4-C5-C6-O7 5°; O4-C5-C8-N9 73°; C5-C8-N9-C10 -161° | 5.4
- 5: C1-C2-O4-C5 -175°; C2-O4-C5-C6 73°; O4-C5-C6-O7 7°; O4-C5-C8-N9 75°; C5-C8-N9-C10 -67° | 6.9